Bond strengths of C=CCC1CC2CCCC1C2 (computed, gas phase, 298.15 K, machine-learned potential, ±0.5 kcal/mol):

bond: radicals formed; bond dissociation enthalpy (kcal/mol)
C-C: allyl radical ([CH2]C=C) + [CH]1CC2CCCC1C2; 72.9
C-H: C=C[CH]C1CC2CCCC1C2 + hydrogen atom ([H]); 85.7
C-H: C=CC[C]1CC2CCCC1C2 + hydrogen atom ([H]); 95.9
C-H: C=CCC1[CH]C2CCCC1C2 + hydrogen atom ([H]); 98.0
C-H: C=CCC1CC2C[CH]CC1C2 + hydrogen atom ([H]); 98.0
C-H: C=CCC1CC2[CH]CCC1C2 + hydrogen atom ([H]); 99.0
C-H: C=CCC1CC2CC[CH]C1C2 + hydrogen atom ([H]); 99.2
C-C: vinyl radical ([CH]=C) + [CH2]C1CC2CCCC1C2; 100.9
C-H: C=CCC1CC2[CH]C1CCC2 + hydrogen atom ([H]); 101.1
C-H: C=CCC1C[C]2CCCC1C2 + hydrogen atom ([H]); 102.4
C-H: C=CCC1CC2CCC[C]1C2 + hydrogen atom ([H]); 102.8
C-H: C=[C]CC1CC2CCCC1C2 + hydrogen atom ([H]); 107.5
C-H: [CH]=CCC1CC2CCCC1C2 + hydrogen atom ([H]); 111.1